Calculated positions (Å), relaxed molecules. Atoms in the order of the SMILES, hydrogens last

**CSCC(=O)/C=C(/O)c1ccc(C#N)cc1**

atom x y z
C1 0.536 -1.907 3.479
S2 0.519 -3.291 2.326
C3 -1.014 -2.910 1.443
C4 -0.812 -1.645 0.637
O5 -1.241 -0.586 1.056
C6 -0.054 -1.820 -0.610
C7 0.297 -0.863 -1.495
O8 0.837 -1.182 -2.697
C9 0.187 0.600 -1.348
C10 0.585 1.237 -0.174
C11 0.529 2.617 -0.076
C12 0.060 3.370 -1.155
C13 -0.001 4.799 -1.054
N14 -0.046 5.954 -0.975
C15 -0.336 2.739 -2.336
C16 -0.258 1.359 -2.432
H17 -0.313 -1.964 4.154
H18 1.459 -1.991 4.048
H19 0.520 -0.956 2.953
H20 -1.215 -3.771 0.806
H21 -1.830 -2.768 2.147
H22 0.189 -2.845 -0.870
H23 0.844 -2.139 -2.795
H24 0.945 0.650 0.656
H25 0.846 3.116 0.828
H26 -0.691 3.331 -3.166
H27 -0.541 0.865 -3.349

**CS[C@@H]1CCC=C[C@H]1C(C)=O**

atom x y z
C1 0.820 0.537 -3.360
S2 1.297 -0.366 -1.878
C3 -0.164 -0.036 -0.847
C4 -0.263 1.416 -0.387
C5 0.943 1.829 0.446
C6 1.302 0.786 1.458
C7 0.839 -0.465 1.426
C8 -0.101 -0.970 0.359
C9 -1.492 -1.224 0.943
C10 -1.558 -2.071 2.189
O11 -2.493 -0.772 0.434
H12 1.583 0.341 -4.110
H13 -0.141 0.184 -3.732
H14 0.776 1.609 -3.181
H15 -1.042 -0.294 -1.439
H16 -0.379 2.079 -1.245
H17 -1.176 1.506 0.207
H18 0.744 2.777 0.948
H19 1.808 1.995 -0.202
H20 1.999 1.063 2.240
H21 1.152 -1.170 2.186
H22 0.252 -1.955 0.032
H23 -1.243 -1.470 3.043
H24 -0.883 -2.923 2.122
H25 -2.579 -2.405 2.344

**C#CBCBr**

atom x y z
C1 -0.047 0.966 -2.196
C2 0.250 0.595 -1.080
B3 0.615 0.176 0.334
C4 -0.472 -0.411 1.285
Br5 0.050 -2.238 0.734
H6 -0.303 1.287 -3.175
H7 1.728 0.291 0.729
H8 -0.308 -0.365 2.354
H9 -1.515 -0.301 1.017

**[N-]=[N+]=Nc1cccc(CC(=O)O)c1**

atom x y z
N1 -4.027 -1.204 0.587
N2 -3.064 -1.232 1.184
N3 -2.090 -1.305 1.939
C4 -0.839 -0.945 1.370
C5 0.267 -1.042 2.209
C6 1.521 -0.706 1.721
C7 1.677 -0.277 0.407
C8 0.570 -0.184 -0.433
C9 0.729 0.314 -1.849
C10 0.583 1.815 -1.893
O11 1.489 2.603 -1.949
O12 -0.712 2.188 -1.834
C13 -0.692 -0.515 0.053
H14 0.129 -1.380 3.225
H15 2.382 -0.780 2.369
H16 2.656 -0.013 0.032
H17 -0.028 -0.132 -2.492
H18 1.718 0.072 -2.229
H19 -0.717 3.153 -1.822
H20 -1.554 -0.430 -0.596